Bond dissociation enthalpy by substituent (calculated, gas phase, 298.15 K, machine-learned potential, ±0.02 eV)

| substituent | molecule | product | bond dissociation enthalpy (eV) |
| --- | --- | --- | --- |
| cyano | N#Cc1ncccc1C1CC1 | N#Cc1ncc[c]c1C1CC1 + [H] | 4.833 |
| methylthio | CSc1ncccc1C1CC1 | CSc1ncc[c]c1C1CC1 + [H] | 4.859 |
| acetamido | CC(=O)Nc1ncccc1C1CC1 | CC(=O)Nc1ncc[c]c1C1CC1 + [H] | 4.874 |
| hydroxy | Oc1ncccc1C1CC1 | Oc1ncc[c]c1C1CC1 + [H] | 4.858 |
| tert-butyl | CC(C)(C)c1ncccc1C1CC1 | CC(C)(C)c1ncc[c]c1C1CC1 + [H] | 4.766 |